Acidities, calculated (isolated molecules, 298.15 K, ±0.5 kcal/mol)

O=Cc1cccc(O)n1:

ion formed: atom, deprotonation enthalpy (kcal/mol)
- O=Cc1cccc([O-])n1: O, 339.1

O=[N+]([O-])c1cccc(O)n1:

- O=[N+]([O-])c1cccc([O-])n1: O, 332.7

O=[N+]([O-])c1cccc(S)n1:

- O=[N+]([O-])c1cccc([S-])n1: S, 327.3

OCc1cccc(C(F)(F)F)n1:

- [O-]Cc1cccc(C(F)(F)F)n1: O, 362.4